**Computed effects of one substituent (gas phase, 298.15 K, machine-learned potential, ±2 kJ/mol)**

**Bond dissociation enthalpy**

substituent: molecule | product | bond dissociation enthalpy (kJ/mol)
allyl: C=CCCC(CC(=O)O)C(=O)O | C=CCCC([C]=O)CC(=O)O + [OH] | 459
4-aminophenyl: Nc1ccc(CC(CC(=O)O)C(=O)O)cc1 | Nc1ccc(CC([C]=O)CC(=O)O)cc1 + [OH] | 460
H: CC(CC(=O)O)C(=O)O | CC([C]=O)CC(=O)O + [OH] | 460
carboxy: O=C(O)CC(CC(=O)O)C(=O)O | O=[C]C(CC(=O)O)CC(=O)O + [OH] | 461
fluoro: O=C(O)CC(CF)C(=O)O | O=[C]C(CF)CC(=O)O + [OH] | 461
dihydroxyboryl: O=C(O)CC(CB(O)O)C(=O)O | O=[C]C(CB(O)O)CC(=O)O + [OH] | 464
dimethylamino: CN(C)CC(CC(=O)O)C(=O)O | CN(C)CC([C]=O)CC(=O)O + [OH] | 465

carboxy: O=Cc1cccc(S(=O)(=O)NCC(=O)O)c1 | O=Cc1cccc([S](=O)=O)c1 + [NH]CC(=O)O | 307
amino: NCNS(=O)(=O)c1cccc(C=O)c1 | [NH]CN + O=Cc1cccc([S](=O)=O)c1 | 308
nitro: O=Cc1cccc(S(=O)(=O)NC[N+](=O)[O-])c1 | O=Cc1cccc([S](=O)=O)c1 + [NH]C[N+](=O)[O-] | 309
trifluoromethyl: O=Cc1cccc(S(=O)(=O)NCC(F)(F)F)c1 | O=Cc1cccc([S](=O)=O)c1 + [NH]CC(F)(F)F | 309
carbamoyl: NC(=O)CNS(=O)(=O)c1cccc(C=O)c1 | [NH]CC(N)=O + O=Cc1cccc([S](=O)=O)c1 | 310
cyano: N#CCNS(=O)(=O)c1cccc(C=O)c1 | N#CC[NH] + O=Cc1cccc([S](=O)=O)c1 | 310
methylthio: CSCNS(=O)(=O)c1cccc(C=O)c1 | CSC[NH] + O=Cc1cccc([S](=O)=O)c1 | 311
fluoro: O=Cc1cccc(S(=O)(=O)NCF)c1 | O=Cc1cccc([S](=O)=O)c1 + [NH]CF | 311
chloro: O=Cc1cccc(S(=O)(=O)NCCl)c1 | O=Cc1cccc([S](=O)=O)c1 + [NH]CCl | 312
vinyl: C=CCNS(=O)(=O)c1cccc(C=O)c1 | C=CC[NH] + O=Cc1cccc([S](=O)=O)c1 | 312
hydroxymethyl: O=Cc1cccc(S(=O)(=O)NCCO)c1 | O=Cc1cccc([S](=O)=O)c1 + [NH]CCO | 313
ethyl: CCCNS(=O)(=O)c1cccc(C=O)c1 | CCC[NH] + O=Cc1cccc([S](=O)=O)c1 | 313
methyl: CCNS(=O)(=O)c1cccc(C=O)c1 | CC[NH] + O=Cc1cccc([S](=O)=O)c1 | 313
tert-butyl: CC(C)(C)CNS(=O)(=O)c1cccc(C=O)c1 | CC(C)(C)C[NH] + O=Cc1cccc([S](=O)=O)c1 | 314
isopropyl: CC(C)CNS(=O)(=O)c1cccc(C=O)c1 | CC(C)C[NH] + O=Cc1cccc([S](=O)=O)c1 | 314
ethynyl: C#CCNS(=O)(=O)c1cccc(C=O)c1 | C#CC[NH] + O=Cc1cccc([S](=O)=O)c1 | 314
methoxy: COCNS(=O)(=O)c1cccc(C=O)c1 | COC[NH] + O=Cc1cccc([S](=O)=O)c1 | 314
dimethylamino: CN(C)CNS(=O)(=O)c1cccc(C=O)c1 | CN(C)C[NH] + O=Cc1cccc([S](=O)=O)c1 | 314
hydroxy: O=Cc1cccc(S(=O)(=O)NCO)c1 | O=Cc1cccc([S](=O)=O)c1 + [NH]CO | 318
aminomethyl: NCCNS(=O)(=O)c1cccc(C=O)c1 | [NH]CCN + O=Cc1cccc([S](=O)=O)c1 | 320

**Deprotonation enthalpy**

substituent: molecule | product | deprotonation enthalpy (kJ/mol)
4-cyanophenyl: N#Cc1ccc(C(CN)C(=O)O)cc1 | N#Cc1ccc(C(CN)C(=O)[O-])cc1 | 1379
cyanomethyl: N#CCC(CN)C(=O)O | N#CCC(CN)C(=O)[O-] | 1383
mercapto: NCC(S)C(=O)O | NCC(S)C(=O)[O-] | 1389
propynyl: CC#CC(CN)C(=O)O | CC#CC(CN)C(=O)[O-] | 1413
methylthio: CSC(CN)C(=O)O | CSC(CN)C(=O)[O-] | 1416
H: NCCC(=O)O | NCCC(=O)[O-] | 1433